## Reaction energies (computed, gas phase, 298.15 K, ±0.8 kcal/mol)

{"reaction": "COCc1ccc(-c2cccs2)o1 + chlorine (ClCl) = COC(Cl)c1ccc(-c2cccs2)o1 + hydrogen chloride (Cl)", "reaction_enthalpy_kcal_per_mol": -31.4, "gibbs_energy_of_reaction_kcal_per_mol": -30.6, "log10_k": 22.4}
{"reaction": "COCc1ccc(-c2cccs2)o1 + chlorine (ClCl) = ClCOCc1ccc(-c2cccs2)o1 + hydrogen chloride (Cl)", "reaction_enthalpy_kcal_per_mol": -33.1, "gibbs_energy_of_reaction_kcal_per_mol": -31.9, "log10_k": 23.4}
{"reaction": "COCc1ccc(C#N)o1 + nitric acid (O[N+](=O)[O-]) = COCc1oc(C#N)cc1[N+](=O)[O-] + water (O)", "reaction_enthalpy_kcal_per_mol": -24.6, "gibbs_energy_of_reaction_kcal_per_mol": -23.1, "log10_k": 16.9}
{"reaction": "COCc1ccc(C#N)o1 + chlorine (ClCl) = N#Cc1ccc(COCCl)o1 + hydrogen chloride (Cl)", "reaction_enthalpy_kcal_per_mol": -32.5, "gibbs_energy_of_reaction_kcal_per_mol": -31.4, "log10_k": 23.0}
{"reaction": "COCc1ccc(P(C)C)o1 + chlorine (ClCl) = COCc1oc(P(C)C)cc1Cl + hydrogen chloride (Cl)", "reaction_enthalpy_kcal_per_mol": -27.0, "gibbs_energy_of_reaction_kcal_per_mol": -26.4, "log10_k": 19.4}
{"reaction": "COCc1ccc(P(C)C)o1 + nitric acid (O[N+](=O)[O-]) = COCc1cc([N+](=O)[O-])c(P(C)C)o1 + water (O)", "reaction_enthalpy_kcal_per_mol": -27.4, "gibbs_energy_of_reaction_kcal_per_mol": -25.6, "log10_k": 18.8}
{"reaction": "2-methoxymethylfuran (COCc1ccco1) + chlorine (ClCl) = COCc1occc1Cl + hydrogen chloride (Cl)", "reaction_enthalpy_kcal_per_mol": -26.9, "gibbs_energy_of_reaction_kcal_per_mol": -26.3, "log10_k": 19.3}
{"reaction": "2-methoxymethylfuran (COCc1ccco1) + chlorine (ClCl) = COC(Cl)c1ccco1 + hydrogen chloride (Cl)", "reaction_enthalpy_kcal_per_mol": -31.9, "gibbs_energy_of_reaction_kcal_per_mol": -31.3, "log10_k": 22.9}
{"reaction": "COP(=O)(OC)Oc1ccc(N(C)C)o1 + chlorine (ClCl) = COP(=O)(OCCl)Oc1ccc(N(C)C)o1 + hydrogen chloride (Cl)", "reaction_enthalpy_kcal_per_mol": -28.1, "gibbs_energy_of_reaction_kcal_per_mol": -26.8, "log10_k": 19.6}
{"reaction": "COP(=O)(OC)Oc1ccc(N(C)C)o1 + chlorine (ClCl) = COP(=O)(OC)Oc1cc(Cl)c(N(C)C)o1 + hydrogen chloride (Cl)", "reaction_enthalpy_kcal_per_mol": -24.2, "gibbs_energy_of_reaction_kcal_per_mol": -23.6, "log10_k": 17.3}
{"reaction": "COP(=O)(OC)Oc1ccc(N)o1 + nitric acid (O[N+](=O)[O-]) = COP(=O)(OC)Oc1oc(N)cc1[N+](=O)[O-] + water (O)", "reaction_enthalpy_kcal_per_mol": -28.1, "gibbs_energy_of_reaction_kcal_per_mol": -26.2, "log10_k": 19.2}
{"reaction": "COP(=O)(OC)Oc1ccc(N)o1 + chlorine (ClCl) = COP(=O)(OCCl)Oc1ccc(N)o1 + hydrogen chloride (Cl)", "reaction_enthalpy_kcal_per_mol": -29.1, "gibbs_energy_of_reaction_kcal_per_mol": -27.9, "log10_k": 20.4}
{"reaction": "2-dimethoxyphosphoryloxyfuran (COP(=O)(OC)Oc1ccco1) + chlorine (ClCl) = COP(=O)(OC)Oc1occc1Cl + hydrogen chloride (Cl)", "reaction_enthalpy_kcal_per_mol": -24.7, "gibbs_energy_of_reaction_kcal_per_mol": -24.0, "log10_k": 17.6}
{"reaction": "2-dimethoxyphosphoryloxyfuran (COP(=O)(OC)Oc1ccco1) + chlorine (ClCl) = COP(=O)(OCCl)Oc1ccco1 + hydrogen chloride (Cl)", "reaction_enthalpy_kcal_per_mol": -27.5, "gibbs_energy_of_reaction_kcal_per_mol": -26.2, "log10_k": 19.2}
{"reaction": "COP(=O)(OC)c1ccc(C=O)o1 + hydrogen cyanide (C#N) = COP(=O)(OC)c1ccc(C(O)C#N)o1", "reaction_enthalpy_kcal_per_mol": -9.3, "gibbs_energy_of_reaction_kcal_per_mol": 1.7, "log10_k": -1.2}
{"reaction": "COP(=O)(OC)c1ccc(C=O)o1 + chlorine (ClCl) = COP(=O)(OC)c1oc(C=O)cc1Cl + hydrogen chloride (Cl)", "reaction_enthalpy_kcal_per_mol": -23.7, "gibbs_energy_of_reaction_kcal_per_mol": -22.9, "log10_k": 16.8}
{"reaction": "COP(=O)(OC)c1ccc(Cc2ccccc2)o1 + chlorine (ClCl) = COP(=O)(OC)c1ccc(C(Cl)c2ccccc2)o1 + hydrogen chloride (Cl)", "reaction_enthalpy_kcal_per_mol": -26.5, "gibbs_energy_of_reaction_kcal_per_mol": -25.6, "log10_k": 18.8}
{"reaction": "COP(=O)(OC)c1ccc(Cc2ccccc2)o1 + water (O) = methanol (CO) + COP(=O)(O)c1ccc(Cc2ccccc2)o1", "reaction_enthalpy_kcal_per_mol": 3.2, "gibbs_energy_of_reaction_kcal_per_mol": 2.0, "log10_k": -1.5}
{"reaction": "2-dimethoxyphosphorylfuran (COP(=O)(OC)c1ccco1) + water (O) = methanol (CO) + COP(=O)(O)c1ccco1", "reaction_enthalpy_kcal_per_mol": 3.7, "gibbs_energy_of_reaction_kcal_per_mol": 2.4, "log10_k": -1.7}
{"reaction": "2-dimethoxyphosphorylfuran (COP(=O)(OC)c1ccco1) + chlorine (ClCl) = COP(=O)(OC)c1cc(Cl)co1 + hydrogen chloride (Cl)", "reaction_enthalpy_kcal_per_mol": -25.4, "gibbs_energy_of_reaction_kcal_per_mol": -24.8, "log10_k": 18.2}
{"reaction": "COc1ccc(-c2ccc(CC#N)o2)cc1 + water (O) = COc1ccc(-c2ccc(CC(N)=O)o2)cc1", "reaction_enthalpy_kcal_per_mol": -19.7, "gibbs_energy_of_reaction_kcal_per_mol": -8.2, "log10_k": 6.0}
{"reaction": "COc1ccc(-c2ccc(CC#N)o2)cc1 + chlorine (ClCl) = COc1ccc(-c2cc(Cl)c(CC#N)o2)cc1 + hydrogen chloride (Cl)", "reaction_enthalpy_kcal_per_mol": -26.1, "gibbs_energy_of_reaction_kcal_per_mol": -25.5, "log10_k": 18.7}
{"reaction": "COc1ccc(C#N)o1 + chlorine (ClCl) = N#Cc1ccc(OCCl)o1 + hydrogen chloride (Cl)", "reaction_enthalpy_kcal_per_mol": -28.1, "gibbs_energy_of_reaction_kcal_per_mol": -27.3, "log10_k": 20.0}
{"reaction": "COc1ccc(C#N)o1 + chlorine (ClCl) = COc1oc(C#N)cc1Cl + hydrogen chloride (Cl)", "reaction_enthalpy_kcal_per_mol": -23.3, "gibbs_energy_of_reaction_kcal_per_mol": -23.4, "log10_k": 17.1}